## Computed conformers (gas phase, atoms numbered as in the SMILES, hydrogens last, machine-learned potential, ±0.4 kJ/mol)

### CC(=O)CC(=O)CC(=O)N(C)C

conformer: shape | relative energy (kJ/mol)
1: C1-C2-C4-C5 158°; C2-C4-C5-O6 101°; C4-C5-C7-C8 49°; C5-C7-C8-O9 -87°; C7-C8-N10-C11 -175° | 0.0
2: C1-C2-C4-C5 -145°; C2-C4-C5-O6 -159°; C4-C5-C7-C8 46°; C5-C7-C8-O9 7°; C7-C8-N10-C11 8° | 6.1
3: C1-C2-C4-C5 144°; C2-C4-C5-O6 162°; C4-C5-C7-C8 -50°; C5-C7-C8-O9 -2°; C7-C8-N10-C11 -6° | 6.3
4: C1-C2-C4-C5 149°; C2-C4-C5-O6 131°; C4-C5-C7-C8 -55°; C5-C7-C8-O9 87°; C7-C8-N10-C11 -176° | 7.7

### CC(=O)CC(=O)CC(=O)NC(C)=O

1: C1-C2-C4-C5 69°; C2-C4-C5-O6 0°; C4-C5-C7-C8 160°; C5-C7-C8-O9 117°; C7-C8-N10-C11 1° | 0.0
2: C1-C2-C4-C5 -172°; C2-C4-C5-O6 118°; C4-C5-C7-C8 -156°; C5-C7-C8-O9 -116°; C7-C8-N10-C11 1° | 1.5
3: C1-C2-C4-C5 -177°; C2-C4-C5-O6 130°; C4-C5-C7-C8 -23°; C5-C7-C8-O9 -35°; C7-C8-N10-C11 177° | 4.4
4: C1-C2-C4-C5 -167°; C2-C4-C5-O6 100°; C4-C5-C7-C8 164°; C5-C7-C8-O9 -170°; C7-C8-N10-C11 -180°; hydrogen bond N10-H···O6 1.91 Å | 6.7
5: C1-C2-C4-C5 103°; C2-C4-C5-O6 -101°; C4-C5-C7-C8 76°; C5-C7-C8-O9 -18°; C7-C8-N10-C11 179° | 7.5

### CC(=O)CC(=O)CC(=O)P(C)C

1: C1-C2-C4-C5 159°; C2-C4-C5-O6 98°; C4-C5-C7-C8 52°; C5-C7-C8-O9 -77°; C7-C8-P10-C11 -48° | 0.0
2: C1-C2-C4-C5 -105°; C2-C4-C5-O6 141°; C4-C5-C7-C8 79°; C5-C7-C8-O9 11°; C7-C8-P10-C11 150° | 4.6
3: C1-C2-C4-C5 155°; C2-C4-C5-O6 135°; C4-C5-C7-C8 -55°; C5-C7-C8-O9 66°; C7-C8-P10-C11 164° | 7.1
4: C1-C2-C4-C5 155°; C2-C4-C5-O6 145°; C4-C5-C7-C8 -46°; C5-C7-C8-O9 23°; C7-C8-P10-C11 -52° | 7.1
5: C1-C2-C4-C5 -150°; C2-C4-C5-O6 -155°; C4-C5-C7-C8 46°; C5-C7-C8-O9 -4°; C7-C8-P10-C11 49° | 7.1

### CC(=O)CC(=O)CC(=O)[N+](=O)[O-]

1: C1-C2-C4-C5 94°; C2-C4-C5-O6 -117°; C4-C5-C7-C8 -151°; C5-C7-C8-O9 -121°; C7-C8-N10-O11 4° | 0.0
2: C1-C2-C4-C5 -169°; C2-C4-C5-O6 121°; C4-C5-C7-C8 -141°; C5-C7-C8-O9 -121°; C7-C8-N10-O11 5° | 2.8
3: C1-C2-C4-C5 146°; C2-C4-C5-O6 -134°; C4-C5-C7-C8 32°; C5-C7-C8-O9 37°; C7-C8-N10-O11 -14° | 3.5

### CC(=O)CC(=O)CC(=O)c1ccc(N)cc1

1: C1-C2-C4-C5 148°; C2-C4-C5-O6 154°; C4-C5-C7-C8 -47°; C5-C7-C8-O9 2°; C7-C8-C10-C11 177° | 0.0
2: C1-C2-C4-C5 149°; C2-C4-C5-O6 152°; C4-C5-C7-C8 -46°; C5-C7-C8-O9 6°; C7-C8-C10-C11 179° | 0.0
3: C1-C2-C4-C5 113°; C2-C4-C5-O6 -153°; C4-C5-C7-C8 -78°; C5-C7-C8-O9 -1°; C7-C8-C10-C11 178° | 0.4
4: C1-C2-C4-C5 158°; C2-C4-C5-O6 101°; C4-C5-C7-C8 44°; C5-C7-C8-O9 -80°; C7-C8-C10-C11 -13° | 1.1
5: C1-C2-C4-C5 166°; C2-C4-C5-O6 -113°; C4-C5-C7-C8 66°; C5-C7-C8-O9 -1°; C7-C8-C10-C11 3° | 2.3

### CC(=O)CC(=O)CC(=O)c1ccco1

1: C1-C2-C4-C5 152°; C2-C4-C5-O6 149°; C4-C5-C7-C8 -43°; C5-C7-C8-O9 4°; C7-C8-C10-C11 180° | 0.0
2: C1-C2-C4-C5 -109°; C2-C4-C5-O6 148°; C4-C5-C7-C8 80°; C5-C7-C8-O9 3°; C7-C8-C10-C11 180° | 0.5
3: C1-C2-C4-C5 167°; C2-C4-C5-O6 107°; C4-C5-C7-C8 33°; C5-C7-C8-O9 -70°; C7-C8-C10-C11 -179° | 1.1
4: C1-C2-C4-C5 -84°; C2-C4-C5-O6 97°; C4-C5-C7-C8 157°; C5-C7-C8-O9 115°; C7-C8-C10-C11 178° | 1.6
5: C1-C2-C4-C5 94°; C2-C4-C5-O6 -93°; C4-C5-C7-C8 74°; C5-C7-C8-O9 -4°; C7-C8-C10-C11 -180° | 2.0